Calculated reaction thermochemistry (isolated molecules, 298.15 K, machine-learned potential, ±0.7 kcal/mol)

| reaction | reaction enthalpy (kcal/mol) |
| --- | --- |
| CN(C)C1COC(C(=O)N=[N+]=[N-])C1 ⇌ CN(C)C1COC(N=C=O)C1 + N#N | -60.4 |